**Conformers, computed (isolated molecules, atoms numbered as in the SMILES, hydrogens last, machine-learned potential, ±0.4 kJ/mol)**

C=C(C)CC(=O)OC(=O)CC:

| conformer | shape | ΔE (kJ/mol) |
| --- | --- | --- |
| 1 | C1-C2-C4-C5 109°; C2-C4-C5-O6 79°; C4-C5-O7-C8 176°; C5-O7-C8-O9 105°; O7-C8-C10-C11 177° | 0.0 |
| 2 | C1-C2-C4-C5 113°; C2-C4-C5-O6 2°; C4-C5-O7-C8 81°; C5-O7-C8-O9 -2°; O7-C8-C10-C11 -178° | 0.4 |
| 3 | C1-C2-C4-C5 113°; C2-C4-C5-O6 -2°; C4-C5-O7-C8 170°; C5-O7-C8-O9 148°; O7-C8-C10-C11 -159° | 1.2 |
| 4 | C1-C2-C4-C5 -115°; C2-C4-C5-O6 8°; C4-C5-O7-C8 172°; C5-O7-C8-O9 148°; O7-C8-C10-C11 -159° | 1.7 |
| 5 | C1-C2-C4-C5 -115°; C2-C4-C5-O6 6°; C4-C5-O7-C8 176°; C5-O7-C8-O9 122°; O7-C8-C10-C11 138° | 2.4 |

CO[C@@](O)(Cc1ccc([N+](=O)[O-])cc1)B(O)O:

| conformer | shape | ΔE (kJ/mol) |
| --- | --- | --- |
| 1 | C1-O2-C3-O4 67°; O2-C3-O4-H21 62°; O2-C3-C5-C6 -63°; C3-C5-C6-C7 84°; C8-C9-N10-O11 2°; hydrogen bond O16-H···O4 2.14 Å | 0.0 |
| 2 | C1-O2-C3-O4 70°; O2-C3-O4-H21 53°; O2-C3-C5-C6 178°; C3-C5-C6-C7 -94°; C8-C9-N10-O11 0°; hydrogen bond O16-H···O4 2.15 Å | 3.3 |
| 3 | C1-O2-C3-O4 58°; O2-C3-O4-H21 67°; O2-C3-C5-C6 -66°; C3-C5-C6-C7 83°; C8-C9-N10-O11 2°; hydrogen bond O16-H···O4 2.22 Å | 5.8 |

CCOCS(=O)(=O)c1cnon1:

| conformer | shape | ΔE (kJ/mol) |
| --- | --- | --- |
| 1 | C1-C2-O3-C4 -178°; C2-O3-C4-S5 89°; O3-C4-S5-O6 174°; C4-S5-C8-C9 -123° | 0.0 |
| 2 | C1-C2-O3-C4 81°; C2-O3-C4-S5 90°; O3-C4-S5-O6 174°; C4-S5-C8-C9 -122° | 3.6 |
| 3 | C1-C2-O3-C4 174°; C2-O3-C4-S5 81°; O3-C4-S5-O6 163°; C4-S5-C8-C9 98° | 4.0 |
| 4 | C1-C2-O3-C4 -178°; C2-O3-C4-S5 176°; O3-C4-S5-O6 55°; C4-S5-C8-C9 113° | 8.2 |

COC(=O)c1c(SC)nnc2c1C[C@@H](C(F)F)OC2:

| conformer | shape | ΔE (kJ/mol) |
| --- | --- | --- |
| 1 | C1-O2-C3-O4 -4°; O2-C3-C5-C6 -45°; C5-C6-S7-C8 -168°; C13-C14-C15-F16 -171° | 0.0 |
| 2 | C1-O2-C3-O4 4°; O2-C3-C5-C6 54°; C5-C6-S7-C8 167°; C13-C14-C15-F16 53° | 1.5 |
| 3 | C1-O2-C3-O4 4°; O2-C3-C5-C6 46°; C5-C6-S7-C8 168°; C13-C14-C15-F16 -70° | 6.5 |
| 4 | C1-O2-C3-O4 3°; O2-C3-C5-C6 52°; C5-C6-S7-C8 167°; C13-C14-C15-F16 -177° | 8.1 |
| 5 | C1-O2-C3-O4 4°; O2-C3-C5-C6 46°; C5-C6-S7-C8 168°; C13-C14-C15-F16 178° | 9.7 |